Calculated deprotonation enthalpy by substituent (gas phase, 298.15 K, from a machine-learned potential, ±0.02 eV)

| substituent | molecule | product | deprotonation enthalpy (eV) |
| --- | --- | --- | --- |
| acetyl | COC(=O)CNS(=O)(=O)CC(C)=O | COC(=O)C[N-]S(=O)(=O)CC(C)=O | 14.650 |
| formyl | COC(=O)CNS(=O)(=O)CC=O | COC(=O)C[N-]S(=O)(=O)CC=O | 14.572 |
| hydroxy | COC(=O)CNS(=O)(=O)CO | COC(=O)C[N-]S(=O)(=O)CO | 14.715 |
| nitro | COC(=O)CNS(=O)(=O)C[N+](=O)[O-] | COC(=O)C[N-]S(=O)(=O)C[N+](=O)[O-] | 14.288 |
| aminomethyl | COC(=O)CNS(=O)(=O)CCN | COC(=O)C[N-]S(=O)(=O)CCN | 14.896 |